Enthalpies of homolysis of NC(=O)C1C=CCCC1Cc1ccccc1 (calculated, gas phase, 298.15 K, ±0.6 kcal/mol)

bond,radicals formed,enthalpy of homolysis (kcal/mol)
N-H,[NH]C(=O)C1C=CCCC1Cc1ccccc1 + [H],112.9
C-H,NC(=O)C1C=CCCC1Cc1cc[c]cc1 + [H],112.7
C-H,NC(=O)C1C=CCCC1Cc1[c]cccc1 + [H],112.6
C-H,NC(=O)C1C=CCCC1Cc1c[c]ccc1 + [H],112.3
C-H,NC(=O)C1C=[C]CCC1Cc1ccccc1 + [H],109.3
C-H,NC(=O)C1[C]=CCCC1Cc1ccccc1 + [H],109.0
C-C,[CH2]C1CCC=CC1C(N)=O + [c]1ccccc1,103.9
C-H,NC(=O)C1C=CC[CH]C1Cc1ccccc1 + [H],99.3
C-N,[NH2] + O=[C]C1C=CCCC1Cc1ccccc1,98.4
C-H,NC(=O)C1C=CCC[C]1Cc1ccccc1 + [H],96.5
C-H,NC(=O)C1C=CCCC1[CH]c1ccccc1 + [H],90.4
C-H,NC(=O)C1C=C[CH]CC1Cc1ccccc1 + [H],83.8
C-H,NC(=O)[C]1C=CCCC1Cc1ccccc1 + [H],79.4
C-C,NC(=O)C1[CH]CCC=C1 + [CH2]c1ccccc1,77.7
C-C,N[C]=O + [CH]1C=CCCC1Cc1ccccc1,71.8